## Bond dissociation enthalpies of O=[N+]([O-])c1nsnc1Cl, computed (isolated molecules, 298.15 K, from a machine-learned potential, ±0.5 kcal/mol)

| bond | radicals formed | bond dissociation enthalpy (kcal/mol) |
| --- | --- | --- |
| C-Cl | O=[N+]([O-])c1[c]nsn1 + chlorine atom, [Cl] | 93.5 |
| C-N | O=[N+][O-] + Clc1[c]nsn1 | 63.6 |